Conformers (calculated, gas phase, atoms numbered as in the SMILES, hydrogens last, ±0.4 kJ/mol)

C#CC[C@@H]1CC[C@@H](c2ccc(F)cc2)C1=O

| conformer | shape | relative energy (kJ/mol) |
| --- | --- | --- |
| 1 | C2-C3-C4-C5 55°; C6-C7-C8-C9 178° | 0.00 |
| 2 | C2-C3-C4-C5 -64°; C6-C7-C8-C9 178° | 0.92 |
| 3 | C2-C3-C4-C5 52°; C6-C7-C8-C9 3° | 5.61 |
| 4 | C2-C3-C4-C5 -66°; C6-C7-C8-C9 179° | 6.26 |
| 5 | C2-C3-C4-C5 -165°; C6-C7-C8-C9 177° | 11.36 |

COC(=O)c1ncccc1C(F)F

| conformer | shape | relative energy (kJ/mol) |
| --- | --- | --- |
| 1 | C1-O2-C3-O4 0°; O2-C3-C5-N6 29°; C9-C10-C11-F12 -113° | 0.00 |
| 2 | C1-O2-C3-O4 -3°; O2-C3-C5-N6 135°; C9-C10-C11-F12 7° | 6.77 |
| 3 | C1-O2-C3-O4 0°; O2-C3-C5-N6 -137°; C9-C10-C11-F12 -36° | 10.32 |
| 4 | C1-O2-C3-O4 -3°; O2-C3-C5-N6 121°; C9-C10-C11-F12 142° | 16.74 |
| 5 | C1-O2-C3-O4 0°; O2-C3-C5-N6 64°; C9-C10-C11-F12 101° | 17.33 |

O=C(O)[C@@H]1CCCCC[C@@H]2C[C@H]3NCS[C@H]3C[C@H]21

| conformer | shape | relative energy (kJ/mol) |
| --- | --- | --- |
| 1 | O1-C2-O3-H19 0°; O1-C2-C4-C5 64° | 0.00 |
| 2 | O1-C2-O3-H19 1°; O1-C2-C4-C5 50° | 5.74 |
| 3 | O1-C2-O3-H19 -1°; O1-C2-C4-C5 85° | 9.28 |
| 4 | O1-C2-O3-H19 1°; O1-C2-C4-C5 53° | 11.06 |